# Conformers (calculated, gas phase, atoms numbered as in the SMILES, hydrogens last, ±0.4 kJ/mol)

## C=C[C@H](C[C@H](C=C)S(C)(=O)=O)c1ccc(Cl)cc1

conformer,shape,ΔE (kJ/mol)
1,C1-C2-C3-C4 3°; C2-C3-C4-C5 178°; C3-C4-C5-C6 -66°; C4-C5-C6-C7 124°; C4-C5-S8-C9 -174°,0.0
2,C1-C2-C3-C4 -115°; C2-C3-C4-C5 -179°; C3-C4-C5-C6 -66°; C4-C5-C6-C7 121°; C4-C5-S8-C9 -174°,0.5
3,C1-C2-C3-C4 8°; C2-C3-C4-C5 69°; C3-C4-C5-C6 -151°; C4-C5-C6-C7 122°; C4-C5-S8-C9 -172°,5.8
4,C1-C2-C3-C4 5°; C2-C3-C4-C5 177°; C3-C4-C5-C6 -65°; C4-C5-C6-C7 141°; C4-C5-S8-C9 74°,8.7
5,C1-C2-C3-C4 3°; C2-C3-C4-C5 175°; C3-C4-C5-C6 67°; C4-C5-C6-C7 113°; C4-C5-S8-C9 -164°,9.4

## COC(=O)C/C=C/OO

conformer,shape,ΔE (kJ/mol)
1,C1-O2-C3-O4 0°; O2-C3-C5-C6 -178°; C3-C5-C6-C7 122°; C6-C7-O8-O9 -2°; C7-O8-O9-H17 97°,0.0
2,C1-O2-C3-O4 1°; O2-C3-C5-C6 68°; C3-C5-C6-C7 114°; C6-C7-O8-O9 -1°; C7-O8-O9-H17 113°,1.5
3,C1-O2-C3-O4 2°; O2-C3-C5-C6 69°; C3-C5-C6-C7 111°; C6-C7-O8-O9 2°; C7-O8-O9-H17 -115°,1.8
4,C1-O2-C3-O4 -1°; O2-C3-C5-C6 161°; C3-C5-C6-C7 -127°; C6-C7-O8-O9 -2°; C7-O8-O9-H17 110°,1.9
5,C1-O2-C3-O4 1°; O2-C3-C5-C6 117°; C3-C5-C6-C7 -120°; C6-C7-O8-O9 -2°; C7-O8-O9-H17 112°,2.5

## COC(=O)C/C=C\OO

conformer,shape,ΔE (kJ/mol)
1,C1-O2-C3-O4 1°; O2-C3-C5-C6 110°; C3-C5-C6-C7 73°; C6-C7-O8-O9 9°; C7-O8-O9-H17 -76°; hydrogen bond O9-H···O4 1.80 Å,0.0
2,C1-O2-C3-O4 2°; O2-C3-C5-C6 -162°; C3-C5-C6-C7 -65°; C6-C7-O8-O9 121°; C7-O8-O9-H17 -79°; hydrogen bond O9-H···O4 1.95 Å,0.9
3,C1-O2-C3-O4 2°; O2-C3-C5-C6 146°; C3-C5-C6-C7 -38°; C6-C7-O8-O9 122°; C7-O8-O9-H17 -82°; hydrogen bond O9-H···O4 1.97 Å,1.5
4,C1-O2-C3-O4 0°; O2-C3-C5-C6 -173°; C3-C5-C6-C7 151°; C6-C7-O8-O9 -150°; C7-O8-O9-H17 -124°,10.0
5,C1-O2-C3-O4 0°; O2-C3-C5-C6 -172°; C3-C5-C6-C7 146°; C6-C7-O8-O9 -153°; C7-O8-O9-H17 101°,10.4

## CC(=O)c1snc(O)c1N[Si](C)(C)C

conformer,shape,ΔE (kJ/mol)
1,C1-C2-C4-S5 0°; N6-C7-O8-H18 0°; C7-C9-N10-Si11 0°; C9-N10-Si11-C12 63°; hydrogen bond N10-H···O3 1.98 Å,0.0
2,C1-C2-C4-S5 3°; N6-C7-O8-H18 158°; C7-C9-N10-Si11 -51°; C9-N10-Si11-C12 92°; hydrogen bond N10-H···O3 2.04 Å,20.9
3,C1-C2-C4-S5 -7°; N6-C7-O8-H18 -170°; C7-C9-N10-Si11 81°; C9-N10-Si11-C12 163°; hydrogen bond N10-H···O3 2.20 Å,22.4
4,C1-C2-C4-S5 -180°; N6-C7-O8-H18 0°; C7-C9-N10-Si11 4°; C9-N10-Si11-C12 177°,24.2
5,C1-C2-C4-S5 148°; N6-C7-O8-H18 0°; C7-C9-N10-Si11 99°; C9-N10-Si11-C12 63°,30.3